Computed forces (eV/Å, ±0.009) and positions (Å), distorted molecules. Atoms in the order of the SMILES, hydrogens last

C=C(C)[C@@H]1C=C(c2ccc(N)cc2)C1

Energy above the relaxed shape: 1.776 eV

Forces:
C1 -0.560 -0.605 -3.007
C2 -0.318 -2.296 2.201
C3 0.768 2.732 -0.710
C4 -3.852 0.747 -0.781
C5 -3.625 2.608 0.635
C6 6.762 -1.697 4.796
C7 -2.302 0.360 -0.508
C8 -2.371 0.584 -0.966
C9 2.556 -1.975 -2.072
C10 1.231 -1.753 -1.711
N11 -0.880 0.370 -4.158
C12 0.530 1.306 1.676
C13 -0.754 0.535 0.573
C14 0.405 -0.559 -1.537
H15 1.641 1.612 0.212
H16 0.423 0.437 1.343
H17 0.264 -0.422 0.052
H18 -0.939 -0.801 -0.262
H19 -0.113 -0.994 0.345
H20 0.717 -0.253 0.476
H21 0.740 -0.643 -0.888
H22 0.563 -0.308 -0.463
H23 -0.943 1.264 1.842
H24 0.329 -0.576 0.021
H25 -0.681 0.537 3.561
H26 -0.457 -0.018 0.239
H27 0.261 -0.086 -0.360
H28 0.582 0.094 -0.463
H29 0.023 -0.201 -0.083

Positions:
C1 3.518 0.980 1.053
C2 2.695 0.523 1.948
C3 2.796 0.806 3.435
C4 1.745 -0.560 1.631
C5 1.421 -0.975 0.203
C6 0.100 -0.382 0.113
C7 -0.866 -0.350 -0.845
C8 -0.752 -1.028 -2.038
C9 -1.864 -0.944 -2.900
C10 -3.036 -0.237 -2.623
N11 -4.065 -0.316 -3.520
C12 -3.153 0.326 -1.408
C13 -2.067 0.283 -0.540
C14 0.188 0.069 1.655
H15 4.248 1.640 1.344
H16 3.385 0.678 -0.026
H17 1.849 1.231 3.805
H18 3.584 1.608 3.612
H19 3.123 -0.015 4.023
H20 1.685 -1.392 2.314
H21 2.018 -1.449 -0.517
H22 0.095 -1.636 -2.226
H23 -1.683 -1.521 -3.907
H24 -4.691 0.496 -3.499
H25 -3.776 -0.490 -4.592
H26 -4.007 0.925 -1.163
H27 -2.199 0.742 0.445
H28 -0.555 -0.399 2.338
H29 0.184 1.155 1.812

NN(Cc1ccccc1)C(=O)O

Energy above the relaxed shape: 0.430 eV

Forces:
N1 -2.285 0.275 0.760
N2 0.417 -1.745 -0.093
C3 1.232 0.540 0.045
C4 -0.069 1.063 -1.283
C5 -2.295 -0.610 0.304
C6 1.020 1.436 -1.432
C7 0.655 -0.155 0.018
C8 1.021 -0.028 0.479
C9 -2.012 -1.258 1.156
C10 0.609 -1.065 -3.987
O11 -0.559 1.216 3.503
O12 0.012 0.114 -0.584
H13 1.063 -0.228 0.076
H14 0.493 0.559 -0.188
H15 -0.375 0.266 -0.478
H16 -0.018 -0.106 0.357
H17 0.922 -0.447 0.825
H18 -0.349 -0.923 0.999
H19 -0.042 0.110 -0.024
H20 0.158 0.150 -0.115
H21 0.491 0.798 -0.951
H22 -0.094 0.037 0.610

Positions:
N1 1.107 1.618 1.307
N2 1.490 1.315 0.023
C3 1.493 -0.134 -0.333
C4 0.160 -0.787 -0.178
C5 -0.092 -1.687 0.810
C6 -1.403 -2.222 0.983
C7 -2.427 -1.835 0.114
C8 -2.154 -0.944 -0.937
C9 -0.844 -0.417 -1.083
C10 1.238 2.242 -0.946
O11 1.361 1.939 -2.170
O12 0.927 3.450 -0.507
H13 1.763 1.396 2.021
H14 0.256 1.074 1.543
H15 2.239 -0.616 0.335
H16 1.834 -0.166 -1.373
H17 0.669 -1.938 1.486
H18 -1.572 -2.883 1.773
H19 -3.412 -2.264 0.238
H20 -2.961 -0.679 -1.606
H21 -0.679 0.295 -1.834
H22 0.888 3.371 0.450

CC(=O)N[C@@](N)(O)Cc1cccs1

Energy above the relaxed shape: 0.868 eV

Forces:
C1 -0.022 0.007 -0.016
C2 0.017 0.006 0.018
O3 -0.005 0.007 -0.003
N4 0.014 0.005 -0.002
C5 -0.043 -0.014 0.033
N6 -0.029 0.024 -0.052
O7 0.017 -0.026 -0.047
C8 -0.156 0.178 0.358
C9 -0.997 0.474 -0.018
C10 -0.371 0.074 -0.510
C11 0.029 -0.317 -1.436
C12 -4.945 1.253 -5.361
S13 6.612 -1.646 7.319
H14 -0.002 0.001 -0.001
H15 0.005 -0.002 0.001
H16 0.007 -0.006 0.010
H17 0.014 -0.005 -0.002
H18 0.007 -0.014 0.009
H19 -0.013 0.006 0.005
H20 0.000 0.017 0.036
H21 -0.049 0.019 -0.040
H22 0.005 -0.022 -0.005
H23 -0.054 0.012 -0.054
H24 0.035 -0.028 -0.060
H25 -0.073 -0.001 -0.180

Positions:
C1 -1.037 -2.658 -0.665
C2 0.246 -1.963 -0.305
O3 1.265 -2.095 -0.977
N4 0.212 -1.183 0.803
C5 1.290 -0.243 1.104
N6 0.990 0.297 2.396
O7 2.515 -0.923 1.129
C8 1.343 0.888 0.063
C9 0.014 1.466 -0.307
C10 -0.549 1.461 -1.554
C11 -1.828 2.082 -1.599
C12 -2.215 2.549 -0.377
S13 -1.180 2.263 0.685
H14 -0.810 -3.669 -0.991
H15 -1.745 -2.684 0.160
H16 -1.489 -2.124 -1.501
H17 -0.682 -0.950 1.201
H18 1.083 -0.441 3.082
H19 1.674 1.006 2.624
H20 2.553 -1.429 0.300
H21 1.788 0.480 -0.842
H22 2.025 1.650 0.446
H23 -0.051 1.028 -2.410
H24 -2.426 2.179 -2.491
H25 -3.129 3.054 -0.116

C(=C\c1ccncc1)/OCCc1ccccc1

Energy above the relaxed shape: 4.237 eV

Forces:
C1 -5.355 -1.592 5.997
C2 7.047 1.442 -7.785
C3 -2.301 -3.446 0.576
C4 -3.141 11.510 7.177
C5 0.879 -10.722 -5.812
N6 2.101 3.577 -0.668
C7 0.988 -4.316 -1.019
C8 1.169 4.067 0.860
O9 0.230 1.653 0.419
C10 0.116 -2.523 4.776
C11 -1.292 0.537 -0.663
C12 1.059 2.040 -0.439
C13 0.533 -3.386 2.848
C14 1.729 6.086 -3.236
C15 -2.594 -9.992 4.827
C16 -6.705 0.263 -5.732
C17 -1.822 -3.119 0.652
H18 0.504 0.799 -0.336
H19 -1.325 -1.319 0.933
H20 1.846 -0.430 -0.950
H21 0.400 0.996 0.031
H22 -1.610 0.117 0.536
H23 -1.001 -1.463 -0.058
H24 -0.977 1.385 -4.312
H25 0.907 -0.204 -0.249
H26 -0.021 -0.339 0.454
H27 1.034 -0.126 0.324
H28 -1.142 -0.440 -0.636
H29 0.235 -1.422 1.353
H30 3.445 7.507 -1.929
H31 5.261 1.602 2.875
H32 -0.199 1.264 -0.814

Positions:
C1 -0.914 -1.896 0.341
C2 -0.139 -1.916 -0.616
C3 0.186 -3.039 -1.504
C4 -0.603 -4.347 -1.509
C5 -0.248 -5.232 -2.269
N6 0.790 -5.361 -3.111
C7 1.501 -4.156 -3.186
C8 1.234 -3.094 -2.390
O9 -1.213 -0.896 1.164
C10 -0.577 0.405 0.853
C11 -1.067 1.391 1.874
C12 -0.415 2.711 1.623
C13 -0.969 3.594 0.649
C14 -0.359 4.747 0.463
C15 0.831 5.211 1.024
C16 1.447 4.336 2.082
C17 0.817 3.142 2.287
H18 -1.479 -2.807 0.658
H19 0.506 -1.009 -0.950
H20 -1.591 -4.333 -0.915
H21 -0.839 -6.194 -2.267
H22 2.470 -4.191 -3.778
H23 1.918 -2.171 -2.442
H24 -0.798 0.589 -0.090
H25 0.473 0.298 1.009
H26 -0.830 1.047 2.862
H27 -2.182 1.502 1.761
H28 -1.860 3.370 0.151
H29 -0.741 5.489 -0.342
H30 1.260 6.018 0.866
H31 2.267 4.549 2.527
H32 1.193 2.363 3.023

NC[C@@H](CCl)N=O

Energy above the relaxed shape: 0.367 eV

Forces:
N1 -0.099 -0.021 -0.032
C2 -6.103 -0.079 -0.248
C3 -0.115 -0.055 0.017
C4 -0.004 0.014 0.055
Cl5 -0.003 -0.018 -0.022
N6 0.028 -0.006 0.014
O7 -0.019 0.014 0.001
H8 0.011 0.025 0.003
H9 -0.004 0.023 -0.016
H10 6.411 0.057 0.274
H11 -0.095 0.017 0.004
H12 -0.005 0.021 -0.009
H13 -0.014 0.014 -0.013
H14 0.013 -0.007 -0.024

Positions:
N1 0.044 0.126 -1.837
C2 0.468 -0.802 -0.812
C3 -0.059 -0.534 0.615
C4 0.201 0.862 1.129
Cl5 1.957 1.136 1.288
N6 -1.504 -0.868 0.572
O7 -2.236 0.093 0.651
H8 0.420 1.050 -1.688
H9 -0.961 0.196 -1.904
H10 1.424 -0.796 -0.770
H11 0.160 -1.809 -1.094
H12 0.382 -1.285 1.276
H13 -0.186 1.620 0.458
H14 -0.241 1.010 2.110

CS(=O)(=O)c1ccnc(C(=O)O)n1

Energy above the relaxed shape: 0.309 eV

Forces:
C1 1.709 0.288 -0.711
S2 -0.154 -1.094 -0.096
O3 0.171 -0.021 1.009
O4 -0.155 0.144 -0.419
C5 1.677 0.994 -0.684
C6 0.316 -0.885 0.734
C7 -1.478 1.125 -0.839
N8 1.001 0.384 0.309
C9 -0.098 -0.929 0.223
C10 -1.171 -3.108 -0.214
O11 1.057 2.716 -0.105
O12 0.412 1.217 -0.031
N13 -1.482 0.847 0.007
H14 -0.286 0.479 0.616
H15 -1.433 -0.229 0.027
H16 -0.113 0.100 -0.174
H17 0.347 -0.608 0.048
H18 -0.186 -0.434 0.127
H19 -0.135 -0.986 0.174

Positions:
C1 -2.572 -1.305 -0.013
S2 -2.272 0.441 -0.287
O3 -2.608 0.777 -1.652
O4 -2.788 1.168 0.838
C5 -0.509 0.558 -0.119
C6 0.076 1.851 -0.289
C7 1.483 1.880 -0.128
N8 2.182 0.781 0.064
C9 1.531 -0.349 0.184
C10 2.367 -1.565 0.481
O11 1.881 -2.697 0.599
O12 3.669 -1.345 0.526
N13 0.231 -0.547 0.085
H14 -2.066 -1.893 -0.809
H15 -3.614 -1.379 -0.122
H16 -2.216 -1.589 0.977
H17 -0.522 2.759 -0.447
H18 2.029 2.824 -0.235
H19 3.801 -0.369 0.375